Electron affinities of radicals, calculated (isolated molecules, 298.15 K, ±0.4 kcal/mol)

radical	anion	electron affinity (kcal/mol)
C#CC=C=C[NH]	C#CC=C=C[NH-]	43.4
CC(C)(C)CC=C[S]	CC(C)(C)CC=C[S-]	50.9
[C]#CC=C=CN	[C-]#CC=C=CN	71.2